## Conformers (computed, isolated molecules, atoms numbered as in the SMILES, hydrogens last, ±0.1 kcal/mol)

### C[C@@H](c1cnncn1)[C@]1(Oc2ccccc2)CCCCNCC1

conformer  shape                                                                          ΔE (kcal/mol)
1          C1-C2-C3-C4 54°; C1-C2-C9-O10 -58°; C2-C9-O10-C11 -165°; C9-O10-C11-C12 -87°   0.00
2          C1-C2-C3-C4 -139°; C1-C2-C9-O10 -58°; C2-C9-O10-C11 -167°; C9-O10-C11-C12 97°  2.27
3          C1-C2-C3-C4 -136°; C1-C2-C9-O10 175°; C2-C9-O10-C11 -170°; C9-O10-C11-C12 96°  2.85
4          C1-C2-C3-C4 -118°; C1-C2-C9-O10 64°; C2-C9-O10-C11 -165°; C9-O10-C11-C12 -92°  4.09

### C[C@@H](c1cnncn1)[C@@H]1CO[C@H]2CCCCN[C@@H]12

conformer  shape                                 ΔE (kcal/mol)
1          C1-C2-C3-C4 -137°; C1-C2-C9-C10 -60°  0.00
2          C1-C2-C3-C4 64°; C1-C2-C9-C10 180°    0.14
3          C1-C2-C3-C4 -154°; C1-C2-C9-C10 58°   1.43
4          C1-C2-C3-C4 33°; C1-C2-C9-C10 -74°    1.54
5          C1-C2-C3-C4 -116°; C1-C2-C9-C10 177°  2.19

### C[C@@H](c1cnncn1)[C@H]1CO[C@@H]2CCCCN[C@@H]12

conformer  shape                                                               ΔE (kcal/mol)
1          C1-C2-C3-C4 -93°; C1-C2-C9-C10 60°                                  0.00
2          C1-C2-C3-C4 -101°; C1-C2-C9-C10 59°                                 0.41
3          C1-C2-C3-C4 -101°; C1-C2-C9-C10 59°                                 1.52
4          C1-C2-C3-C4 41°; C1-C2-C9-C10 46°; hydrogen bond N17-H···N8 2.19 Å  1.59
5          C1-C2-C3-C4 17°; C1-C2-C9-C10 -55°                                  2.35

### C[C@@H](c1cnnnc1)c1ccnc2ccc3cncnc3c12

conformer  shape                                 ΔE (kcal/mol)
1          C1-C2-C3-C4 89°; C1-C2-C9-C10 -15°    0.00
2          C1-C2-C3-C4 -169°; C1-C2-C9-C10 -95°  0.93
3          C1-C2-C3-C4 167°; C1-C2-C9-C10 105°   2.05

### C[C@@H](c1cnno1)[C@@H]1CC[C@@H](OC(F)F)[C@@H]([Si](C)(C)C)N1

conformer  shape                                                                                                                                                                   ΔE (kcal/mol)
1          C1-C2-C3-C4 -137°; C1-C2-C8-C9 -60°; C10-C11-O12-C13 -139°; C11-O12-C13-F14 -68°; C11-C16-Si17-C18 -84°; C2 on C8 equatorial; O12 on C11 equatorial; Si17 on C16 axial  0.00
2          C1-C2-C3-C4 43°; C1-C2-C8-C9 -179°; C10-C11-O12-C13 -140°; C11-O12-C13-F14 173°; C11-C16-Si17-C18 38°; C2 on C8 equatorial; O12 on C11 equatorial; Si17 on C16 axial    0.50
3          C1-C2-C3-C4 25°; C1-C2-C8-C9 -82°; C10-C11-O12-C13 -72°; C11-O12-C13-F14 -152°; C11-C16-Si17-C18 -36°; C2 on C8 axial; O12 on C11 axial; Si17 on C16 equatorial         0.54
4          C1-C2-C3-C4 41°; C1-C2-C8-C9 -180°; C10-C11-O12-C13 -83°; C11-O12-C13-F14 82°; C11-C16-Si17-C18 -85°; C2 on C8 equatorial; O12 on C11 equatorial; Si17 on C16 axial     0.89
5          C1-C2-C3-C4 101°; C1-C2-C8-C9 70°; C10-C11-O12-C13 -97°; C11-O12-C13-F14 55°; C11-C16-Si17-C18 77°; C2 on C8 axial; O12 on C11 axial; Si17 on C16 equatorial            1.09

### C[C@@H](c1cnno1)[C@@H]1CC[C@H](OC(F)F)[C@@H]([Si](C)(C)C)N1

conformer  shape                                                                                                                                                                   ΔE (kcal/mol)
1          C1-C2-C3-C4 13°; C1-C2-C8-C9 62°; C10-C11-O12-C13 131°; C11-O12-C13-F14 -62°; C11-C16-Si17-C18 -75°; C2 on C8 equatorial; O12 on C11 axial; Si17 on C16 axial           0.00
2          C1-C2-C3-C4 38°; C1-C2-C8-C9 178°; C10-C11-O12-C13 82°; C11-O12-C13-F14 77°; C11-C16-Si17-C18 163°; C2 on C8 axial; O12 on C11 equatorial; Si17 on C16 equatorial       0.25
3          C1-C2-C3-C4 12°; C1-C2-C8-C9 63°; C10-C11-O12-C13 -159°; C11-O12-C13-F14 -177°; C11-C16-Si17-C18 170°; C2 on C8 equatorial; O12 on C11 axial; Si17 on C16 axial         1.30
4          C1-C2-C3-C4 -112°; C1-C2-C8-C9 -178°; C10-C11-O12-C13 -39°; C11-O12-C13-F14 180°; C11-C16-Si17-C18 179°; C2 on C8 axial; O12 on C11 equatorial; Si17 on C16 equatorial  2.58
5          C1-C2-C3-C4 -129°; C1-C2-C8-C9 67°; C10-C11-O12-C13 -69°; C11-O12-C13-F14 92°; C11-C16-Si17-C18 160°; C2 on C8 equatorial; O12 on C11 axial; Si17 on C16 axial          3.48